## Computed bond dissociation enthalpies (isolated molecules, 298.15 K, machine-learned potential, ±2 kJ/mol)

### CC(=O)OCNC(=O)OCC(F)(F)F

bond	radicals formed	bond dissociation enthalpy (kJ/mol)
C-C	[CH3] + O=[C]OCNC(=O)OCC(F)(F)F	401
C-O	C[C]=O + [O]CNC(=O)OCC(F)(F)F	423
C-O	CC([O])=O + [CH2]NC(=O)OCC(F)(F)F	364
C-N	[CH2]OC(C)=O + [NH]C(=O)OCC(F)(F)F	423
C-N	CC(=O)OC[NH] + O=[C]OCC(F)(F)F	443
C-O	CC(=O)OCN[C]=O + [O]CC(F)(F)F	420
C-O	CC(=O)OCNC([O])=O + [CH2]C(F)(F)F	371
C-C	[CH2]OC(=O)NCOC(C)=O + F[C](F)F	404
C-F	CC(=O)OCNC(=O)OC[C](F)F + [F]	531
C-H	[CH2]C(=O)OCNC(=O)OCC(F)(F)F + [H]	413
C-H	CC(=O)O[CH]NC(=O)OCC(F)(F)F + [H]	415
N-H	CC(=O)OC[N]C(=O)OCC(F)(F)F + [H]	472
C-H	CC(=O)OCNC(=O)O[CH]C(F)(F)F + [H]	417

### CS(=O)(=O)c1cnc(S(C)(=O)=O)nc1

bond	radicals formed	bond dissociation enthalpy (kJ/mol)
C-S	[CH3] + CS(=O)(=O)c1ncc([S](=O)=O)cn1	307
C-S	C[S](=O)=O + CS(=O)(=O)c1nc[c]cn1	338
C-S	CS(=O)(=O)c1cn[c]nc1 + C[S](=O)=O	305
C-S	CS(=O)(=O)c1cnc([S](=O)=O)nc1 + [CH3]	310
C-H	[CH2]S(=O)(=O)c1cnc(S(C)(=O)=O)nc1 + [H]	437
C-H	CS(=O)(=O)c1[c]nc(S(C)(=O)=O)nc1 + [H]	455
C-H	[CH2]S(=O)(=O)c1ncc(S(C)(=O)=O)cn1 + [H]	440

### COC(=O)CC=Cc1cccc(OC(C)=O)c1

bond	radicals formed	bond dissociation enthalpy (kJ/mol)
C-O	[CH3] + CC(=O)Oc1cccc(C=CCC([O])=O)c1	367
C-O	C[O] + CC(=O)Oc1cccc(C=CC[C]=O)c1	421
C-C	CO[C]=O + [CH2]C=Cc1cccc(OC(C)=O)c1	312
C-C	[CH2]C(=O)OC + [CH]=Cc1cccc(OC(C)=O)c1	408
C-C	[CH]=CCC(=O)OC + CC(=O)Oc1c[c]ccc1	492
C-O	COC(=O)CC=Cc1c[c]ccc1 + CC([O])=O	420
C-O	COC(=O)CC=Cc1cccc([O])c1 + C[C]=O	319
C-C	COC(=O)CC=Cc1cccc(O[C]=O)c1 + [CH3]	391
C-H	[CH2]OC(=O)CC=Cc1cccc(OC(C)=O)c1 + [H]	417
C-H	COC(=O)[CH]C=Cc1cccc(OC(C)=O)c1 + [H]	324
C-H	COC(=O)C[C]=Cc1cccc(OC(C)=O)c1 + [H]	457
C-H	COC(=O)CC=[C]c1cccc(OC(C)=O)c1 + [H]	440
C-H	COC(=O)CC=Cc1[c]ccc(OC(C)=O)c1 + [H]	475
C-H	COC(=O)CC=Cc1c[c]cc(OC(C)=O)c1 + [H]	472
C-H	COC(=O)CC=Cc1cc[c]c(OC(C)=O)c1 + [H]	479
C-H	[CH2]C(=O)Oc1cccc(C=CCC(=O)OC)c1 + [H]	412
C-H	COC(=O)CC=Cc1[c]c(OC(C)=O)ccc1 + [H]	473

### OB(O)C1=CC1

bond	radicals formed	bond dissociation enthalpy (kJ/mol)
B-O	[OH] + O[B]C1=CC1	622
C-B	O[B]O + [C]1=CC1	493
O-H	[O]B(O)C1=CC1 + [H]	484
C-H	OB(O)C1=[C]C1 + [H]	446
C-H	OB(O)C1=C[CH]1 + [H]	400

### COCC(O)(O)Cc1ccccc1

bond	radicals formed	bond dissociation enthalpy (kJ/mol)
C-O	[CH3] + [O]CC(O)(O)Cc1ccccc1	350
C-O	C[O] + [CH2]C(O)(O)Cc1ccccc1	365
C-C	[CH2]OC + O[C](O)Cc1ccccc1	364
C-O	COC[C](O)Cc1ccccc1 + [OH]	416
C-C	COC[C](O)O + [CH2]c1ccccc1	323
C-C	[CH2]C(O)(O)COC + [c]1ccccc1	440
C-H	[CH2]OCC(O)(O)Cc1ccccc1 + [H]	406
C-H	CO[CH]C(O)(O)Cc1ccccc1 + [H]	407
O-H	COCC([O])(O)Cc1ccccc1 + [H]	444
C-H	COCC(O)(O)[CH]c1ccccc1 + [H]	383
C-H	COCC(O)(O)Cc1[c]cccc1 + [H]	471
C-H	COCC(O)(O)Cc1c[c]ccc1 + [H]	471
C-H	COCC(O)(O)Cc1cc[c]cc1 + [H]	472

### CC(C)C(CCCc1ccccc1)C[N+](=O)[O-]

bond	radicals formed	bond dissociation enthalpy (kJ/mol)
C-C	[CH3] + C[CH]C(CCCc1ccccc1)C[N+](=O)[O-]	362
C-C	C[CH]C + O=[N+]([O-])C[CH]CCCc1ccccc1	354
C-C	CC(C)[CH]C[N+](=O)[O-] + [CH2]CCc1ccccc1	367
C-C	[CH2]C(C[N+](=O)[O-])C(C)C + [CH2]Cc1ccccc1	376
C-C	[CH2]CC(C[N+](=O)[O-])C(C)C + [CH2]c1ccccc1	325
C-C	[CH2]CCC(C[N+](=O)[O-])C(C)C + [c]1ccccc1	435
C-C	CC(C)[CH]CCCc1ccccc1 + [CH2][N+](=O)[O-]	370
C-H	[CH2]C(C)C(CCCc1ccccc1)C[N+](=O)[O-] + [H]	423
C-H	C[C](C)C(CCCc1ccccc1)C[N+](=O)[O-] + [H]	402
C-H	CC(C)[C](CCCc1ccccc1)C[N+](=O)[O-] + [H]	400
C-H	CC(C)C([CH]CCc1ccccc1)C[N+](=O)[O-] + [H]	410
C-H	CC(C)C(C[CH]Cc1ccccc1)C[N+](=O)[O-] + [H]	408
C-H	CC(C)C(CC[CH]c1ccccc1)C[N+](=O)[O-] + [H]	378
C-H	CC(C)C(CCCc1[c]cccc1)C[N+](=O)[O-] + [H]	469
C-H	CC(C)C(CCCc1c[c]ccc1)C[N+](=O)[O-] + [H]	471
C-H	CC(C)C(CCCc1cc[c]cc1)C[N+](=O)[O-] + [H]	473
C-H	CC(C)C([CH][N+](=O)[O-])CCCc1ccccc1 + [H]	400
C-N	[CH2]C(CCCc1ccccc1)C(C)C + O=[N+][O-]	261